Geometry (computed, isolated molecules, Å, at the energy minimum)

COC(=O)CN(C)C(=O)CBr, C6H10BrNO3

21
C6H10BrNO3
C -3.4437 -0.5916 1.2910
O -2.3098 -1.2034 0.6624
C -1.3448 -0.3511 0.3057
O -1.3907 0.8396 0.4698
C -0.1977 -1.0929 -0.3544
N 0.9275 -0.2271 -0.5916
C 0.8775 0.6179 -1.7718
C 1.6977 0.0457 0.4981
O 1.5384 -0.5226 1.5654
C 2.7836 1.0891 0.3575
Br 4.2571 0.4368 -0.7305
H -3.9257 0.0999 0.6052
H -3.1320 -0.0550 2.1824
H -4.1089 -1.4080 1.5454
H 0.0956 -1.9156 0.2919
H -0.5480 -1.5031 -1.3010
H 0.5446 0.0144 -2.6139
H 1.8674 0.9914 -2.0122
H 0.1846 1.4498 -1.6366
H 3.1897 1.2780 1.3420
H 2.4377 2.0077 -0.1047

Rotational constants (GHz): 2.584, 0.300, 0.291

O=P(O)(O)Oc1cccc(C2CC2)c1, C9H11O4P

25
C9H11O4P
O 1.8563 0.8914 -3.7098
P 0.4603 0.8215 -3.3025
O -0.1125 2.1369 -2.6461
O -0.5567 0.4959 -4.4600
O 0.0516 -0.2783 -2.2502
C 0.5821 -0.2778 -0.9591
C 1.9527 -0.2674 -0.7472
C 2.4042 -0.3047 0.5672
C 1.5074 -0.3615 1.6268
C 0.1306 -0.3803 1.3998
C -0.8052 -0.4460 2.5469
C -2.0834 -1.2413 2.4464
C -2.1404 0.2531 2.4909
C -0.3268 -0.3347 0.0823
H 0.4510 2.8906 -2.8399
H -0.0988 0.1239 -5.2179
H 2.6320 -0.2224 -1.5849
H 3.4669 -0.2929 0.7632
H 1.8764 -0.3927 2.6431
H -0.3184 -0.4573 3.5118
H -2.2789 -1.7281 1.5025
H -2.3992 -1.7909 3.3194
H -2.4940 0.7244 3.3947
H -2.3757 0.7795 1.5778
H -1.3817 -0.3410 -0.1550

Rotational constants (GHz): 1.260, 0.341, 0.293

C=C[C@@H]1CC[C@@H](OC[C@@]2(C)C[C@@](C)(C(F)(F)F)S2)CN1, C14H22F3NOS

42
C14H22F3NOS
C -2.2870 4.8281 3.1599
C -2.9350 3.9673 2.3764
C -2.4721 2.5893 2.0067
C -1.1120 2.2006 2.5779
C -0.7119 0.8039 2.1086
C -0.7558 0.7214 0.5903
O -0.5395 -0.5929 0.1039
C 0.7801 -1.0654 0.2884
C 0.9644 -2.2635 -0.6223
C 0.0060 -3.3829 -0.2743
C 1.0127 -1.8886 -2.1182
C 2.4945 -2.2351 -2.3745
C 2.7422 -3.3214 -3.4046
C 3.3326 -1.0140 -2.6984
F 3.1308 0.0004 -1.8519
F 3.0368 -0.5539 -3.9255
F 4.6397 -1.2912 -2.6833
S 2.7362 -2.7900 -0.6406
C -2.1230 1.1515 0.0812
N -2.5292 2.4694 0.5470
H -2.7000 5.8043 3.3676
H -1.3386 4.5877 3.6190
H -3.8813 4.2548 1.9326
H -3.2134 1.8757 2.3897
H -0.3670 2.9297 2.2450
H -1.1336 2.2360 3.6684
H -1.4088 0.0601 2.5060
H 0.2821 0.5526 2.4808
H 0.0109 1.3893 0.1697
H 0.9541 -1.3674 1.3277
H 1.5034 -0.2859 0.0317
H -1.0200 -3.0277 -0.3728
H 0.1564 -4.2363 -0.9330
H 0.1587 -3.7124 0.7543
H 0.7665 -0.8434 -2.2962
H 0.3520 -2.5058 -2.7245
H 2.4776 -2.9675 -4.4010
H 2.1303 -4.1866 -3.1621
H 3.7866 -3.6278 -3.4063
H -2.1331 1.1356 -1.0078
H -2.8595 0.4214 0.4270
H -1.9335 3.1806 0.1376

Rotational constants (GHz): 0.654, 0.124, 0.116

C=C[C@@H]1CC[C@@H](OC[C@]2(C)C[C@@](C)(C(F)(F)F)S2)CN1, C14H22F3NOS

42
C14H22F3NOS
C 0.7350 -3.1398 5.5161
C 0.0941 -2.1085 4.9692
C 0.0559 -1.8310 3.5007
C 0.7182 -0.4959 3.1713
C 0.5971 -0.1737 1.6846
C -0.8555 -0.2421 1.2355
O -0.9855 -0.1303 -0.1744
C -0.8523 1.1909 -0.6507
C -0.8992 1.1460 -2.1647
C -2.2032 0.5749 -2.6796
C 0.3747 0.5354 -2.7864
C 0.9192 1.8168 -3.4513
C 2.2696 2.2942 -2.9512
C 0.9277 1.7239 -4.9647
F 1.1637 2.9106 -5.5327
F -0.2207 1.2627 -5.4653
F 1.8932 0.8857 -5.3780
S -0.5008 2.8148 -2.8514
C -1.4488 -1.5841 1.6177
N -1.3361 -1.7669 3.0582
H 1.2687 -3.8543 4.9028
H 0.7488 -3.2941 6.5851
H -0.4434 -1.4027 5.5935
H 0.6089 -2.6281 2.9764
H 0.2299 0.2815 3.7641
H 1.7668 -0.5286 3.4675
H 1.0253 0.8080 1.4782
H 1.1576 -0.9074 1.0979
H -1.4362 0.5504 1.7231
H 0.0957 1.6348 -0.3323
H -1.6661 1.8211 -0.2681
H -3.0457 1.1746 -2.3336
H -2.2112 0.5647 -3.7672
H -2.3284 -0.4417 -2.3068
H 0.1559 -0.2566 -3.4999
H 1.0576 0.1429 -2.0344
H 2.5086 3.2780 -3.3514
H 2.2453 2.3605 -1.8662
H 3.0523 1.5948 -3.2457
H -0.9199 -2.3599 1.0436
H -2.4993 -1.6105 1.3329
H -1.8175 -2.6111 3.3378

Rotational constants (GHz): 0.835, 0.107, 0.103

C=C[C@@H]1CC[C@@H](OC[C@]2(C)C[C@](C)(C(F)(F)F)S2)CN1, C14H22F3NOS

42
C14H22F3NOS
C -3.3325 2.1034 -4.7549
C -3.1315 2.7040 -3.5833
C -2.7196 2.0220 -2.3130
C -1.5682 2.7785 -1.6411
C -1.1467 2.0800 -0.3538
C -0.8147 0.6265 -0.6214
O -0.5078 0.0252 0.6266
C 0.0797 -1.2569 0.5152
C 0.7156 -1.5844 1.8520
C -0.3131 -1.6410 2.9615
C 1.9609 -0.7279 2.1624
C 3.0190 -1.8458 2.0528
C 3.8262 -2.1086 3.3104
C 3.9509 -1.6560 0.8718
F 4.6894 -2.7456 0.6430
F 4.7996 -0.6402 1.1012
F 3.3074 -1.3657 -0.2633
S 1.7385 -3.1179 1.7143
C -1.9864 -0.0618 -1.3193
N -2.4098 0.6159 -2.5380
H -3.6154 2.6748 -5.6267
H -3.2393 1.0322 -4.8606
H -3.2552 3.7790 -3.5082
H -3.5724 2.0436 -1.6220
H -0.7276 2.8209 -2.3407
H -1.8665 3.8083 -1.4346
H -1.9640 2.1117 0.3718
H -0.2874 2.5721 0.1018
H 0.0693 0.5678 -1.2742
H 0.8395 -1.2599 -0.2713
H -0.6683 -2.0210 0.2736
H -0.8143 -0.6763 3.0422
H -1.0646 -2.4026 2.7503
H 0.1604 -1.8810 3.9117
H 1.9350 -0.3091 3.1669
H 2.1001 0.0863 1.4536
H 4.4302 -3.0083 3.2061
H 3.1456 -2.2461 4.1469
H 4.4841 -1.2657 3.5225
H -1.7380 -1.0928 -1.5705
H -2.8294 -0.0867 -0.6231
H -1.6788 0.5489 -3.2383

Rotational constants (GHz): 0.651, 0.124, 0.117

CS/C(=C/O)c1nnc(Sc2cocn2)nc1C, C10H10N4O2S2

28
C10H10N4O2S2
C 1.1135 -0.2960 -3.9789
S 0.2092 1.2493 -3.7316
C 0.5261 1.5282 -2.0202
C 1.4746 2.4713 -1.7558
O 1.9401 2.8278 -0.5685
C -0.1211 0.7669 -0.9441
N 0.4760 0.8582 0.2455
N 0.0525 0.1759 1.3114
C -0.9819 -0.6210 1.1255
S -1.5831 -1.6682 2.3840
C -0.4633 -1.4650 3.7078
C 0.6166 -0.6884 3.9688
O 1.0614 -1.0203 5.2220
C 0.2150 -1.9773 5.6407
N -0.7104 -2.2925 4.8016
N -1.7186 -0.7056 0.0013
C -1.3278 -0.0055 -1.0407
C -2.2401 -0.0431 -2.2247
H 0.9922 -0.5694 -5.0252
H 0.7059 -1.0907 -3.3562
H 2.1688 -0.1578 -3.7581
H 1.9122 3.0221 -2.5776
H 1.5549 2.1876 0.0792
H 1.1449 0.0707 3.4332
H 0.3832 -2.3873 6.6200
H -2.4371 0.9571 -2.6017
H -3.1646 -0.5205 -1.9131
H -1.7989 -0.6063 -3.0445

Rotational constants (GHz): 0.794, 0.167, 0.146